Electron affinities of radicals, computed (gas phase, 298.15 K, machine-learned potential, ±2 kJ/mol)

| radical | anion | electron affinity (kJ/mol) |
| --- | --- | --- |
| CC1CCC(=O)[C](C(C)(C)C)C1 | CC1CCC(=O)[C-](C(C)(C)C)C1 | 160.6 |
| CC1C[CH]C(=O)C(C(C)(C)C)C1 | CC1C[CH-]C(=O)C(C(C)(C)C)C1 | 168.7 |